Calculated reaction enthalpies from bond strengths (gas phase, 298.15 K, bond dissociation enthalpies in kcal/mol, ±0.5 kcal/mol):

CN(C)C(Cl)CC(F)(F)F + methane, C -> fluoromethane, CF + CN(C)C(Cl)CC(F)F: ΔH 18.9 kcal/mol
  broken: F-C in CN(C)C(Cl)CC(F)(F)F 126.7, C-H in methane, C 104.7
  formed: F-C in fluoromethane, CF 110.3, C-H in CN(C)C(Cl)CC(F)F 102.2

CC(=N)OCC(N)=O + hydrogen peroxide, OO -> NC(=O)O + CC(=N)OCO: ΔH -74.7 kcal/mol
  broken: C-C in CC(=N)OCC(N)=O 86.2, O-O in hydrogen peroxide, OO 50.1
  formed: C-O in NC(=O)O 109.2, C-O in CC(=N)OCO 101.8